Conformers of C[P@@](COC(F)(F)F)[C@@H]1COC[C@H]1C(=O)N1CCC[C@@H](O)CC1 (calculated, isolated molecules, atoms numbered as in the SMILES, hydrogens last, from a machine-learned potential, ±0.1 kcal/mol)

conformer: shape | ΔE (kcal/mol)
1: C1-P2-C3-O4 42°; P2-C3-O4-C5 -180°; C3-O4-C5-F6 -60°; C1-P2-C9-C10 70°; C12-C13-C14-O15 99° | 0.00
2: C1-P2-C3-O4 51°; P2-C3-O4-C5 179°; C3-O4-C5-F6 -61°; C1-P2-C9-C10 -169°; C12-C13-C14-O15 81° | 0.95
3: C1-P2-C3-O4 52°; P2-C3-O4-C5 175°; C3-O4-C5-F6 59°; C1-P2-C9-C10 -167°; C12-C13-C14-O15 83° | 2.14
4: C1-P2-C3-O4 -176°; P2-C3-O4-C5 -172°; C3-O4-C5-F6 -55°; C1-P2-C9-C10 74°; C12-C13-C14-O15 90° | 2.47
5: C1-P2-C3-O4 -177°; P2-C3-O4-C5 178°; C3-O4-C5-F6 -61°; C1-P2-C9-C10 -57°; C12-C13-C14-O15 32° | 3.63